Deprotonation enthalpies (calculated, gas phase, 298.15 K, ±2 kJ/mol):

NCCN=Cc1cccs1:

ion formed: atom, deprotonation enthalpy (kJ/mol)
[NH-]CCN=Cc1cccs1: N, 1626

NCN=CCC(=O)O:

NCN=C[CH-]C(=O)O: C, 1413
NCN=CCC(=O)[O-]: O, 1414

Nc1ccc(CN=CCC(=O)O)cc1:

Nc1ccc(CN=CCC(=O)[O-])cc1: O, 1414
Nc1ccc(CN=C[CH-]C(=O)O)cc1: C, 1422
[NH-]c1ccc(CN=CCC(=O)O)cc1: N, 1496

Nc1ccc(CN=Cc2ccc(Cl)cc2)cc1:

[NH-]c1ccc(CN=Cc2ccc(Cl)cc2)cc1: N, 1503

O=C(O)C=NCC1CO1:

O=C([O-])C=NCC1CO1: O, 1400

O=C(O)CC=NCBr:

O=C([O-])CC=NCBr: O, 1398

O=C(O)CC=NCCO:

O=C(O)[CH-]C=NCCO: C, 1404
O=C([O-])CC=NCCO: O, 1408

O=C(O)CC=NCc1ccccc1:

O=C([O-])CC=NCc1ccccc1: O, 1408
O=C(O)[CH-]C=NCc1ccccc1: C, 1414